## Bond strengths (calculated, gas phase, 298.15 K, some bonds left out, ±0.5 kcal/mol)

### CSCCOC(C)=O

bond: radicals formed, bond dissociation enthalpy (kcal/mol)
C-S: [CH3] + CC(=O)OCC[S], 74.2
C-S: C[S] + [CH2]COC(C)=O, 74.3
C-C: [CH2]SC + [CH2]OC(C)=O, 82.3
C-O: [CH2]CSC + CC([O])=O, 88.7
C-H: CS[CH]COC(C)=O + [H], 92.9
C-H: [CH2]SCCOC(C)=O + [H], 94.0
C-C: CSCCO[C]=O + [CH3], 94.9
C-H: CSC[CH]OC(C)=O + [H], 97.5
C-H: [CH2]C(=O)OCCSC + [H], 98.9
C-O: CSCC[O] + C[C]=O, 100.3

### CC(=O)OCB(O)O

C-O: CC([O])=O + [CH2]B(O)O, 83.6
C-H: CC(=O)O[CH]B(O)O + [H], 91.6
C-C: [CH3] + O=[C]OCB(O)O, 95.2
C-O: C[C]=O + [O]CB(O)O, 97.1
C-H: [CH2]C(=O)OCB(O)O + [H], 98.3
C-B: [CH2]OC(C)=O + O[B]O, 102.3
O-H: CC(=O)OCB([O])O + [H], 118.2

### CC(=O)OCC(C)(C)C

C-C: [CH2]OC(C)=O + C[C](C)C, 87.5
C-C: C[C](C)COC(C)=O + [CH3], 88.2
C-O: CC([O])=O + [CH2]C(C)(C)C, 90.2
C-C: [CH3] + CC(C)(C)CO[C]=O, 94.0
C-H: [CH2]C(=O)OCC(C)(C)C + [H], 98.5
C-H: CC(=O)O[CH]C(C)(C)C + [H], 98.8
C-O: C[C]=O + CC(C)(C)C[O], 99.3
C-H: [CH2]C(C)(C)COC(C)=O + [H], 102.7

### CC(=O)OCC(C)C

C-C: [CH2]OC(C)=O + C[CH]C, 88.2
C-C: C[CH]COC(C)=O + [CH3], 89.2
C-O: CC([O])=O + [CH2]C(C)C, 89.6
C-C: [CH3] + CC(C)CO[C]=O, 93.9
C-H: C[C](C)COC(C)=O + [H], 97.5
C-H: CC(=O)O[CH]C(C)C + [H], 98.3
C-H: [CH2]C(=O)OCC(C)C + [H], 98.5
C-O: C[C]=O + CC(C)C[O], 99.7
C-H: [CH2]C(C)COC(C)=O + [H], 101.9